Calculated positions (Å), relaxed molecules. Atoms in the order of the SMILES, hydrogens last

22
C10H12
C 2.062 1.645 1.653
C 1.851 0.984 0.507
C 2.925 0.903 -0.540
C 0.559 0.322 0.218
C 0.119 0.143 -1.097
C -1.104 -0.458 -1.369
C -1.926 -0.917 -0.343
C -3.228 -1.605 -0.640
C -1.482 -0.753 0.970
C -0.263 -0.150 1.245
H 3.018 2.104 1.858
H 1.288 1.757 2.398
H 2.650 1.468 -1.432
H 3.859 1.312 -0.162
H 3.093 -0.129 -0.851
H 0.728 0.488 -1.920
H -1.424 -0.571 -2.397
H -3.705 -1.179 -1.521
H -3.918 -1.518 0.197
H -3.070 -2.668 -0.831
H -2.094 -1.112 1.786
H 0.064 -0.063 2.272

SMILES: C=C(C)c1ccc(C)cc1


15
C6H7NO
C -1.439 -0.031 -1.050
C -0.147 -0.036 -0.720
C 0.851 0.933 -1.276
C 0.387 -1.019 0.298
C 0.587 -0.297 1.605
O 1.643 0.089 2.035
C -0.661 -0.025 2.356
N -1.646 0.150 2.939
H -1.829 0.689 -1.757
H -2.134 -0.740 -0.625
H 1.633 0.403 -1.822
H 1.345 1.489 -0.477
H 0.376 1.641 -1.949
H 1.355 -1.416 -0.005
H -0.322 -1.833 0.447

SMILES: C=C(C)CC(=O)C#N